**Bonds broken and formed, computed (gas phase, 298.15 K, bond dissociation enthalpies in kcal/mol, from a machine-learned potential, ±0.6 kcal/mol)**

CCc1ccc2c(C(C)(C)C)c[nH]c2c1 + Cl (hydrogen chloride) -> CC(C)(C)Cl + CCc1ccc2cc[nH]c2c1: ΔH 4.4 kcal/mol
  broken: C-C in CCc1ccc2c(C(C)(C)C)c[nH]c2c1 106.5, Cl-H in Cl (hydrogen chloride) 103.0
  formed: C-Cl in CC(C)(C)Cl 85.4, C-H in CCc1ccc2cc[nH]c2c1 119.7

CCc1ccc2c(C(C)C)c[nH]c2c1 + ClCl (chlorine) -> Cl (hydrogen chloride) + CC(C)c1c[nH]c2cc(CCCl)ccc12: ΔH -28.9 kcal/mol
  broken: H-C in CCc1ccc2c(C(C)C)c[nH]c2c1 101.6, Cl-Cl in ClCl (chlorine) 57.8
  formed: H-Cl in Cl (hydrogen chloride) 103.0, C-Cl in CC(C)c1c[nH]c2cc(CCCl)ccc12 85.3

CCc1ccc2c(C3CC3)c[nH]c2c1 + ClCl (chlorine) -> Cl (hydrogen chloride) + CC(Cl)c1ccc2c(C3CC3)c[nH]c2c1: ΔH -30.7 kcal/mol
  broken: H-C in CCc1ccc2c(C3CC3)c[nH]c2c1 86.5, Cl-Cl in ClCl (chlorine) 57.8
  formed: H-Cl in Cl (hydrogen chloride) 103.0, C-Cl in CC(Cl)c1ccc2c(C3CC3)c[nH]c2c1 72.0

CCc1ccc2c(CO)c[nH]c2c1 + C (methane) -> CO (methanol) + CCc1ccc2c(C)c[nH]c2c1: ΔH 5.3 kcal/mol
  broken: O-C in CCc1ccc2c(CO)c[nH]c2c1 81.4, C-H in C (methane) 104.7
  formed: O-C in CO (methanol) 91.8, C-H in CCc1ccc2c(C)c[nH]c2c1 89.0